## Calculated proton affinities (gas phase, 298.15 K, ±0.5 kcal/mol)

### COc1ccc(CC(CN)CC(=O)O)cc1

ion formed: atom | proton affinity (kcal/mol)
- COc1ccc(CC(C[NH3+])CC(=O)O)cc1: N | 234.7
- C[OH+]c1ccc(CC(CN)CC(=O)O)cc1: O | 193.3

### CP(C)C(CN)CC#N

- C[PH+](C)C(CN)CC#N: P | 228.7
- CP(C)C(C[NH3+])CC#N: N | 223.8
- CP(C)C(CN)CC#[NH+]: N | 199.4

### CP(C)CC(CN)B(O)O

- C[PH+](C)CC(CN)B(O)O: P | 239.3
- CP(C)CC(C[NH3+])B(O)O: N | 234.0
- CP(C)CC(CN)B(O)[OH2+]: O | 191.9

### CS(=O)(=O)CC(CN)CN

- CS(=O)(=O)CC(CN)C[NH3+]: N | 237.0

### CS(=O)C(CN)CCF

- CS(=O)C(C[NH3+])CCF: N | 231.2

### CS(=O)C(CN)Cc1ccncc1

- CS(=O)C(CN)Cc1cc[nH+]cc1: N | 231.8
- CS(=O)C(C[NH3+])Cc1ccncc1: N | 229.0

### CS(=O)CC(CN)C1CCC1

- CS(=O)CC(C[NH3+])C1CCC1: N | 237.8

### CSC(CN)CS(C)(=O)=O

- CSC(C[NH3+])CS(C)(=O)=O: N | 230.8
- C[SH+]C(CN)CS(C)(=O)=O: S | 211.5